## Electron affinities of radicals (computed, isolated molecules, 298.15 K, ±0.5 kcal/mol)

radical,anion,electron affinity (kcal/mol)
C=COC(=O)[CH]C(F)(F)F,C=COC(=O)[CH-]C(F)(F)F,70.3